Calculated conformers (isolated molecules, atoms numbered as in the SMILES, hydrogens last, ±0.004 eV)

OC[C@H](C[C@@H]1CO1)Oc1ccccc1:

conformer,shape,ΔE (eV)
1,H15-O1-C2-C3 81°; O1-C2-C3-C4 -52°; C2-C3-C4-C5 -51°; C3-C4-C5-C6 148°; C2-C3-O8-C9 -159°; hydrogen bond O1-H···O7 2.05 Å,0.000
2,H15-O1-C2-C3 -52°; O1-C2-C3-C4 -177°; C2-C3-C4-C5 84°; C3-C4-C5-C6 140°; C2-C3-O8-C9 -161°,0.041
3,H15-O1-C2-C3 58°; O1-C2-C3-C4 53°; C2-C3-C4-C5 56°; C3-C4-C5-C6 134°; C2-C3-O8-C9 -80°,0.083
4,H15-O1-C2-C3 -56°; O1-C2-C3-C4 -175°; C2-C3-C4-C5 -62°; C3-C4-C5-C6 -89°; C2-C3-O8-C9 -164°,0.088

O=C1CC[C@H](C(F)(F)F)C[C@H]1S:

conformer,shape,ΔE (eV)
1,C4-C5-C6-F7 59°; C10-C11-S12-H21 -178°,0.000
2,C4-C5-C6-F7 178°; C10-C11-S12-H21 57°,0.063
3,C4-C5-C6-F7 58°; C10-C11-S12-H21 -67°,0.072
4,C4-C5-C6-F7 -178°; C10-C11-S12-H21 175°,0.110
5,C4-C5-C6-F7 -67°; C10-C11-S12-H21 143°,0.133

O=C1CC[C@H](C(F)(F)F)C[C@@H]1S:

conformer,shape,ΔE (eV)
1,C4-C5-C6-F7 178°; C10-C11-S12-H21 -122°,0.000
2,C4-C5-C6-F7 58°; C10-C11-S12-H21 59°,0.041
3,C4-C5-C6-F7 -178°; C10-C11-S12-H21 -148°,0.121
4,C4-C5-C6-F7 -179°; C10-C11-S12-H21 166°,0.201
5,C4-C5-C6-F7 -175°; C10-C11-S12-H21 -58°,0.229

O=S(=O)(c1c[nH]nn1)c1ccnc2cncnc12:

conformer,shape,ΔE (eV)
1,O1-S2-C4-C5 -4°; O1-S2-C9-C10 -125°,0.000
2,O1-S2-C4-C5 -19°; O1-S2-C9-C10 -10°,0.151
3,O1-S2-C4-C5 -2°; O1-S2-C9-C10 -116°,0.186

CCC[C@H](O)CBr:

conformer,shape,ΔE (eV)
1,C1-C2-C3-C4 -179°; C2-C3-C4-O5 -62°; C3-C4-O5-H16 -176°; C3-C4-C6-Br7 -179°,0.000
2,C1-C2-C3-C4 -60°; C2-C3-C4-O5 -57°; C3-C4-O5-H16 -177°; C3-C4-C6-Br7 -179°,0.013

COCC(=O)c1cccc([N+](=O)[O-])c1:

conformer,shape,ΔE (eV)
1,C1-O2-C3-C4 68°; O2-C3-C4-O5 -133°; C3-C4-C6-C7 -173°; C9-C10-N11-O12 -1°,0.000
2,C1-O2-C3-C4 67°; O2-C3-C4-O5 -134°; C3-C4-C6-C7 10°; C9-C10-N11-O12 0°,0.010
3,C1-O2-C3-C4 179°; O2-C3-C4-O5 -134°; C3-C4-C6-C7 -170°; C9-C10-N11-O12 0°,0.013
4,C1-O2-C3-C4 77°; O2-C3-C4-O5 -3°; C3-C4-C6-C7 -178°; C9-C10-N11-O12 3°,0.022
5,C1-O2-C3-C4 -173°; O2-C3-C4-O5 136°; C3-C4-C6-C7 -15°; C9-C10-N11-O12 177°,0.048